# Electron affinities of radicals, computed (gas phase, 298.15 K, ±1.9 kJ/mol)

| radical | anion | electron affinity (kJ/mol) |
| --- | --- | --- |
| CC1=N[N]C=C1Cl | Cc1n[n-]cc1Cl | 294.6 |
| [NH]N1CC(CO)CC1=O | [NH-]N1CC(CO)CC1=O | 106.7 |
| NN1CC(C[O])CC1=O | NN1CC(C[O-])CC1=O | 228.2 |
| NN1CC(CO)[CH]C1=O | NN1CC(CO)[CH-]C1=O | 197.7 |
| C[C](CN)S(C)(=O)=O | C[C-](CN)S(C)(=O)=O | 183.7 |
| CC(C[NH])S(C)(=O)=O | CC(C[NH-])S(C)(=O)=O | 146.7 |
| [CH2]S(=O)(=O)C(C)CN | [CH2-]S(=O)(=O)C(C)CN | 225.9 |